Computed enthalpies of isomers (isolated molecules, 298.15 K, machine-learned potential, ±0.02 eV):

C9H13NSi:

isomer,ΔH relative to the lowest isomer listed (eV)
[SiH3]C/N=C/Cc1ccccc1,0.058
C=CCC[SiH2]c1ccncc1,0.000

C5H6N2O4S:

isomer,ΔH relative to the lowest isomer listed (eV)
CC(=O)c1coc(S(N)(=O)=O)n1,0.000
CS(=O)(=O)c1coc(/C=N/O)n1,1.660